# Computed reaction enthalpies from bond strengths (isolated molecules, 298.15 K, bond dissociation enthalpies in kJ/mol, ±2 kJ/mol)

Nc1ccc(CP)cc1 + hydrogen chloride, Cl → Nc1ccc(C(P)Cl)cc1 + hydrogen, [H][H]; broken C-H in Nc1ccc(CP)cc1 359.0, Cl-H in hydrogen chloride, Cl 431.1; formed C-Cl in Nc1ccc(C(P)Cl)cc1 286.6, H-H in hydrogen, [H][H] 435.4; ΔH 790.1 - 722.0 = 68.1 kJ/mol